Effects of one substituent, computed (isolated molecules, 298.15 K, machine-learned potential, ±0.6 kcal/mol):

**Bond dissociation enthalpy**

| substituent | molecule | product | bond dissociation enthalpy (kcal/mol) |
| --- | --- | --- | --- |
| trimethylsilyl | C[Si](C)(C)C1CCC=C1C(F)(F)F | C[Si](C)(C)[C]1CCC=C1C(F)(F)F + [H] | 82.6 |
| H | FC(F)(F)C1=CCCC1 | FC(F)(F)C1=CCC[CH]1 + [H] | 86.4 |
| 4-fluorophenyl | Fc1ccc(C2CCC=C2C(F)(F)F)cc1 | Fc1ccc([C]2CCC=C2C(F)(F)F)cc1 + [H] | 80.4 |
| methylsulfonyl | CS(=O)(=O)C1CCC=C1C(F)(F)F | CS(=O)(=O)[C]1CCC=C1C(F)(F)F + [H] | 89.1 |
| dimethylphosphino | CP(C)C1CCC=C1C(F)(F)F | CP(C)[C]1CCC=C1C(F)(F)F + [H] | 83.0 |
| 2-furyl | FC(F)(F)C1=CCCC1c1ccco1 | FC(F)(F)C1=CCC[C]1c1ccco1 + [H] | 76.2 |
| phenoxy | FC(F)(F)C1=CCCC1Oc1ccccc1 | FC(F)(F)C1=CCC[C]1Oc1ccccc1 + [H] | 85.7 |
| 4-methylphenyl | Cc1ccc(C2CCC=C2C(F)(F)F)cc1 | Cc1ccc([C]2CCC=C2C(F)(F)F)cc1 + [H] | 80.1 |

| substituent | molecule | product | bond dissociation enthalpy (kcal/mol) |
| --- | --- | --- | --- |
| methylthio | CSCC(=O)Nc1cccc(C2CC2)c1 | CSCC([NH])=O + [c]1cccc(C2CC2)c1 | 112.5 |
| vinyl | C=CCC(=O)Nc1cccc(C2CC2)c1 | C=CCC([NH])=O + [c]1cccc(C2CC2)c1 | 111.7 |
| carbamoyl | NC(=O)CC(=O)Nc1cccc(C2CC2)c1 | [NH]C(=O)CC(N)=O + [c]1cccc(C2CC2)c1 | 113.1 |
| ethyl | CCCC(=O)Nc1cccc(C2CC2)c1 | CCCC([NH])=O + [c]1cccc(C2CC2)c1 | 110.0 |
| trifluoromethyl | O=C(CC(F)(F)F)Nc1cccc(C2CC2)c1 | [NH]C(=O)CC(F)(F)F + [c]1cccc(C2CC2)c1 | 110.6 |
| chloro | O=C(CCl)Nc1cccc(C2CC2)c1 | [NH]C(=O)CCl + [c]1cccc(C2CC2)c1 | 113.6 |
| carboxy | O=C(O)CC(=O)Nc1cccc(C2CC2)c1 | [NH]C(=O)CC(=O)O + [c]1cccc(C2CC2)c1 | 112.8 |
| methoxy | COCC(=O)Nc1cccc(C2CC2)c1 | COCC([NH])=O + [c]1cccc(C2CC2)c1 | 114.0 |
| hydroxymethyl | O=C(CCO)Nc1cccc(C2CC2)c1 | [NH]C(=O)CCO + [c]1cccc(C2CC2)c1 | 111.0 |
| isopropyl | CC(C)CC(=O)Nc1cccc(C2CC2)c1 | CC(C)CC([NH])=O + [c]1cccc(C2CC2)c1 | 110.3 |
| acetoxy | CC(=O)OCC(=O)Nc1cccc(C2CC2)c1 | CC(=O)OCC([NH])=O + [c]1cccc(C2CC2)c1 | 111.5 |
| amino | NCC(=O)Nc1cccc(C2CC2)c1 | [NH]C(=O)CN + [c]1cccc(C2CC2)c1 | 112.1 |

**Loss of carbon dioxide**

| substituent | molecule | product | reaction enthalpy (kcal/mol) |
| --- | --- | --- | --- |
| H | NCC(N)C(=O)O | NCCN + O=C=O | -2.3 |
| methoxymethyl | COCNC(CN)C(=O)O | COCNCCN + O=C=O | -5.3 |
| isopropyl | CC(C)NC(CN)C(=O)O | CC(C)NCCN + O=C=O | -2.6 |
| cyano | N#CNC(CN)C(=O)O | N#CNCCN + O=C=O | -5.1 |
| tert-butyl | CC(C)(C)NC(CN)C(=O)O | CC(C)(C)NCCN + O=C=O | -2.2 |
| cyanomethyl | N#CCNC(CN)C(=O)O | N#CCNCCN + O=C=O | -5.6 |